Relaxed molecules, computed positions (Å). Atoms in the order of the SMILES, hydrogens last

N#Cc1ccc([C@@H]2CNC2=O)cc1

Bonds of each atom but hydrogen, with their lengths:
N1: C2 1.158
C2: N1 1.158, C3 1.434
C3: C2 1.434, C4 1.395, C13 1.396
C4: C3 1.395, C5 1.387, H14 1.080
C5: C4 1.387, C6 1.396, H15 1.081
C6: C5 1.396, C7 1.499, C12 1.395
C7: C6 1.499, C8 1.553, C10 1.546, H16 1.089
C8: C7 1.553, N9 1.463, H17 1.088, H18 1.089
N9: C8 1.463, C10 1.364, H19 1.005
C10: C7 1.546, N9 1.364, O11 1.202
O11: C10 1.202
C12: C6 1.395, C13 1.387, H20 1.081
C13: C3 1.396, C12 1.387, H21 1.081

Double bond: C10=O11
Triple bond: N1#C2
Aromatic bonds: C3:C4, C3:C13, C4:C5, C5:C6, C6:C12, C12:C13

Positions:
N1 -5.222 -0.597 -0.353
C2 -4.079 -0.414 -0.336
C3 -2.663 -0.189 -0.312
C4 -2.136 0.873 0.424
C5 -0.766 1.085 0.449
C6 0.093 0.241 -0.258
C7 1.571 0.493 -0.245
C8 2.531 -0.721 -0.123
N9 3.037 -0.111 1.107
C10 2.183 0.953 1.098
O11 1.999 1.869 1.855
C12 -0.443 -0.816 -0.994
C13 -1.812 -1.036 -1.024
H14 -2.800 1.523 0.975
H15 -0.351 1.899 1.026
H16 1.858 1.167 -1.051
H17 3.275 -0.811 -0.912
H18 2.026 -1.673 0.037
H19 3.715 -0.409 1.786
H20 0.210 -1.473 -1.552
H21 -2.226 -1.856 -1.594

c1coc([C@@H]2CO2)c1

Bonds of each atom but hydrogen, with their lengths:
C1: C2 1.353, C8 1.434, H9 1.075
C2: C1 1.353, O3 1.362, H10 1.073
O3: C2 1.362, C4 1.360
C4: O3 1.360, C5 1.470, C8 1.354
C5: C4 1.470, C6 1.467, O7 1.422, H11 1.085
C6: C5 1.467, O7 1.430, H12 1.083, H13 1.082
O7: C5 1.422, C6 1.430
C8: C1 1.434, C4 1.354, H14 1.075

Aromatic bonds: C1:C2, C1:C8, C2:O3, O3:C4, C4:C8

Positions:
C1 -0.524 -0.635 2.100
C2 -1.705 -0.289 1.537
O3 -1.506 0.262 0.307
C4 -0.163 0.255 0.092
C5 0.293 0.801 -1.194
C6 1.030 -0.026 -2.156
O7 1.704 0.923 -1.326
C8 0.491 -0.277 1.152
H9 -0.388 -1.082 3.068
H10 -2.726 -0.353 1.861
H11 -0.281 1.641 -1.572
H12 1.000 0.228 -3.208
H13 1.217 -1.062 -1.907
H14 1.557 -0.383 1.245

CO[C@@H]1C=CCC[C@H]1CN

Bonds of each atom but hydrogen, with their lengths:
C1: O2 1.417, H11 1.091, H12 1.092, H13 1.087
O2: C1 1.417, C3 1.428
C3: O2 1.428, C4 1.505, C8 1.529, H14 1.096
C4: C3 1.505, C5 1.332, H15 1.084
C5: C4 1.332, C6 1.500, H16 1.084
C6: C5 1.500, C7 1.524, H17 1.095, H18 1.092
C7: C6 1.524, C8 1.528, H19 1.095, H20 1.091
C8: C3 1.529, C7 1.528, C9 1.523, H21 1.095
C9: C8 1.523, N10 1.462, H22 1.092, H23 1.100
N10: C9 1.462, H24 1.012, H25 1.011

Double bond: C4=C5

Positions:
C1 1.651 -0.160 -1.905
O2 0.647 0.820 -1.705
C3 0.156 0.904 -0.367
C4 1.251 1.336 0.571
C5 1.370 0.899 1.824
C6 0.400 -0.065 2.441
C7 -0.871 -0.178 1.608
C8 -0.552 -0.359 0.125
C9 -1.816 -0.662 -0.668
N10 -1.513 -1.102 -2.029
H11 1.230 -1.167 -1.903
H12 2.433 -0.093 -1.146
H13 2.085 0.040 -2.881
H14 -0.590 1.704 -0.429
H15 1.960 2.050 0.168
H16 2.192 1.253 2.436
H17 0.875 -1.047 2.534
H18 0.162 0.253 3.458
H19 -1.470 0.729 1.737
H20 -1.478 -1.014 1.958
H21 0.129 -1.210 0.022
H22 -2.350 -1.473 -0.169
H23 -2.468 0.223 -0.626
H24 -1.066 -0.347 -2.534
H25 -2.368 -1.331 -2.518

O=C(O)C/C=C\C=C\F

Bonds of each atom but hydrogen, with their lengths:
O1: C2 1.202
C2: O1 1.202, O3 1.349, C4 1.506
O3: C2 1.349, H10 0.966
C4: C2 1.506, C5 1.496, H11 1.095, H12 1.089
C5: C4 1.496, C6 1.339, H13 1.082
C6: C5 1.339, C7 1.452, H14 1.084
C7: C6 1.452, C8 1.330, H15 1.081
C8: C7 1.330, F9 1.339, H16 1.081
F9: C8 1.339

Double bonds: O1=C2, C5=C6, C7=C8

C5=C6 Z: C4 and C7 on the same side
C7=C8 E: C6 and F9 on opposite sides

Positions:
O1 -2.078 2.216 0.961
C2 -1.341 2.141 0.015
O3 -1.460 2.936 -1.068
C4 -0.171 1.204 -0.130
C5 -0.113 0.186 0.965
C6 0.375 -1.055 0.842
C7 0.933 -1.633 -0.367
C8 1.396 -2.880 -0.386
F9 1.913 -3.418 -1.498
H10 -2.210 3.519 -0.894
H11 0.725 1.833 -0.132
H12 -0.223 0.755 -1.121
H13 -0.504 0.503 1.923
H14 0.363 -1.694 1.717
H15 0.991 -1.054 -1.278
H16 1.406 -3.563 0.452